**Reaction thermochemistry, computed (gas phase, 298.15 K, ±0.6 kcal/mol)**

| reaction | type | reaction enthalpy (kcal/mol) | Gibbs energy of reaction (kcal/mol) |
| --- | --- | --- | --- |
| CSCC#C[SiH3] + hydrogen ([H][H]) → CSCC=C[SiH3] | hydrogenation of the C#C bond to C=C | -34.2 | -24.7 |
| CSCC#C[SiH3] + methane (C) → CC#C[SiH3] + dimethyl sulfide (CSC) | exchange of groups with methane | 1.4 | 0.3 |
| FCC#CCC(F)(F)F + methane (C) → CC#CCF + CC(F)(F)F | exchange of groups with methane | -2.2 | -3.9 |
| FCC#CCC(F)(F)F + chlorine (ClCl) → FC(Cl)C#CCC(F)(F)F + hydrogen chloride (Cl) | chlorination of a saturated carbon | -27.2 | -26.4 |
| FCC#CCC1CC1 + chlorine (ClCl) → FC(Cl)C#CCC1CC1 + hydrogen chloride (Cl) | chlorination of a saturated carbon | -28.3 | -27.4 |
| FCC#CCC1CC1 + methane (C) → CC#CCF + methylcyclopropane (CC1CC1) | exchange of groups with methane | 2.1 | -0.3 |
| FCC#CCF + methane (C) → fluoromethylacetylene (C#CCF) + CCF | exchange of groups with methane | 1.2 | -0.2 |
| FCC#CCF + methane (C) → CC#CCF + fluoromethane (CF) | exchange of groups with methane | 0.0 | -1.8 |
| N#CC#CCC1CC1 + chlorine (ClCl) → N#CC#CCC1CC1Cl + hydrogen chloride (Cl) | chlorination of a saturated carbon | -27.4 | -26.7 |
| N#CC#CCC1CC1 + methane (C) → hydrogen cyanide (C#N) + CC#CCC1CC1 | exchange of groups with methane | 7.0 | 6.0 |
| N#CC#CCC1CCC1 + methane (C) → CC#CC#N + methylcyclobutane (CC1CCC1) | exchange of groups with methane | 2.9 | 1.6 |
| N#CC#CCC1CCC1 + hydrogen ([H][H]) → N#CC=CCC1CCC1 | hydrogenation of the C#C bond to C=C | -41.6 | -32.5 |